Relaxed molecules, calculated positions (Å). Atoms in the order of the SMILES, hydrogens last

C[Si](C)(C)C/N=C/[SiH3]

Bonds of each atom but hydrogen, with their lengths:
C1: Si2 1.868, H9 1.092, H10 1.090, H11 1.091
Si2: C1 1.868, C3 1.867, C4 1.863, C5 1.894
C3: Si2 1.867, H12 1.091, H13 1.092, H14 1.091
C4: Si2 1.863, H15 1.090, H16 1.091, H17 1.091
C5: Si2 1.894, N6 1.448, H18 1.100, H19 1.093
N6: C5 1.448, C7 1.279
C7: N6 1.279, Si8 1.871, H20 1.102
Si8: C7 1.871, H21 1.470, H22 1.477, H23 1.478

Angles: C1–Si2–C3 110°, C1–Si2–C4 111°, C1–Si2–C5 108°, C3–Si2–C4 110°, C3–Si2–C5 108°, C4–Si2–C5 109°, Si2–C5–N6 109°, C5–N6–C7 118°, N6–C7–Si8 119°

N6=C7 E: C5 and Si8 on opposite sides

atom x y z
C1 -2.894 0.852 0.070
Si2 -1.126 0.444 -0.374
C3 -0.026 1.925 -0.089
C4 -1.003 -0.127 -2.143
C5 -0.550 -0.952 0.769
N6 0.806 -1.327 0.425
C7 1.749 -0.973 1.213
Si8 3.521 -1.365 0.758
H9 -3.544 -0.012 -0.081
H10 -2.981 1.161 1.112
H11 -3.274 1.664 -0.551
H12 1.015 1.692 -0.316
H13 -0.327 2.758 -0.727
H14 -0.078 2.265 0.946
H15 0.015 -0.443 -2.371
H16 -1.665 -0.974 -2.329
H17 -1.277 0.671 -2.835
H18 -0.642 -0.637 1.819
H19 -1.202 -1.814 0.609
H20 1.511 -0.438 2.146
H21 3.541 -2.123 -0.501
H22 4.152 -2.144 1.843
H23 4.280 -0.106 0.610

CCC[C@H](F)OC

Bonds of each atom but hydrogen, with their lengths:
C1: C2 1.522, H8 1.090, H9 1.088, H10 1.090
C2: C1 1.522, C3 1.521, H11 1.093, H12 1.089
C3: C2 1.521, C4 1.505, H13 1.091, H14 1.091
C4: C3 1.505, F5 1.394, O6 1.372, H15 1.096
F5: C4 1.394
O6: C4 1.372, C7 1.419
C7: O6 1.419, H16 1.089, H17 1.085, H18 1.092

Angles: C1–C2–C3 112°, C2–C3–C4 113°, C3–C4–F5 109°, C3–C4–O6 110°, F5–C4–O6 109°, C4–O6–C7 113°

C4 [C@H]: H15, F5, O6 anticlockwise seen from C3

atom x y z
C1 -2.600 -0.721 -0.754
C2 -1.295 0.034 -0.546
C3 -0.149 -0.909 -0.211
C4 1.161 -0.192 -0.027
F5 2.168 -1.137 0.161
O6 1.088 0.624 1.074
C7 2.236 1.442 1.241
H8 -2.872 -1.275 0.144
H9 -3.418 -0.043 -0.990
H10 -2.512 -1.438 -1.570
H11 -1.050 0.600 -1.448
H12 -1.407 0.759 0.259
H13 -0.359 -1.454 0.711
H14 -0.016 -1.643 -1.007
H15 1.462 0.377 -0.914
H16 3.110 0.840 1.483
H17 2.021 2.121 2.060
H18 2.432 2.017 0.333

O=C[C@H](/C=C\O)[C@@H]1CO1

Bonds of each atom but hydrogen, with their lengths:
O1: C2 1.207
C2: O1 1.207, C3 1.511, H10 1.104
C3: C2 1.511, C4 1.509, C7 1.505, H11 1.099
C4: C3 1.509, C5 1.337, H12 1.081
C5: C4 1.337, O6 1.347, H13 1.082
O6: C5 1.347, H14 0.972
C7: C3 1.505, C8 1.456, O9 1.441, H15 1.081
C8: C7 1.456, O9 1.439, H16 1.082, H17 1.082
O9: C7 1.441, C8 1.439

Angles: O1–C2–C3 124°, C2–C3–C4 110°, C2–C3–C7 111°, C4–C3–C7 114°, C3–C4–C5 124°, C4–C5–O6 127°, C3–C7–C8 121°, C3–C7–O9 114°, C8–C7–O9 60°, C7–C8–O9 60°, C7–O9–C8 61°

C3 [C@H]: H11, C4, C7 anticlockwise seen from C2
C4=C5 Z: C3 and O6 on the same side

atom x y z
O1 2.825 -0.121 -0.227
C2 1.875 -0.860 -0.311
C3 0.448 -0.436 -0.052
C4 -0.441 -0.918 -1.172
C5 -1.776 -0.944 -1.100
O6 -2.539 -0.507 -0.080
C7 0.371 1.044 0.208
C8 0.398 1.561 1.569
O9 -0.846 1.468 0.852
H10 2.001 -1.918 -0.599
H11 0.145 -0.949 0.872
H12 0.014 -1.292 -2.078
H13 -2.368 -1.360 -1.904
H14 -2.024 0.099 0.478
H15 0.686 1.690 -0.600
H16 0.498 0.867 2.393
H17 0.729 2.575 1.752